Calculated reaction energies (isolated molecules, 298.15 K, ±4 kJ/mol)

reaction	type	ΔH (kJ/mol)	Gibbs energy of reaction (kJ/mol)	log10 K
C#Cc1ccc(-c2ccccc2)nc1 + ClCl (chlorine) ⇌ C#Cc1cnc(-c2ccccc2)cc1Cl + Cl (hydrogen chloride)	chlorination of the aromatic ring	-119.2	-116.5	20.4
C#Cc1ccc(-c2ccccc2)nc1 + C (methane) ⇌ C#C (acetylene) + Cc1ccc(-c2ccccc2)nc1	exchange of groups with methane	32.6	29.3	-5.1
C#Cc1ccc(-c2ccccc2)nc1 + ClCl (chlorine) ⇌ C#Cc1cnc(-c2ccccc2)c(Cl)c1 + Cl (hydrogen chloride)	chlorination of the aromatic ring	-106.4	-103.7	18.2
C#Cc1ccc(-c2ccccc2)nc1 + O[N+](=O)[O-] (nitric acid) ⇌ C#Cc1ccc(-c2cccc([N+](=O)[O-])c2)nc1 + O (water)	nitration of the aromatic ring with nitric acid	-125.2	-118.7	20.8
C=C(C)CNC(=O)C(N)Oc1ccccc1 + ClCl (chlorine) ⇌ C=C(C)C(Cl)NC(=O)C(N)Oc1ccccc1 + Cl (hydrogen chloride)	chlorination of a saturated carbon	-127.3	-122.8	21.5
C=C(C)CNC(=O)C(N)Oc1ccccc1 + ClCl (chlorine) ⇌ C=C(C)CNC(=O)C(N)Oc1ccccc1Cl + Cl (hydrogen chloride)	chlorination of the aromatic ring	-121.1	-118.9	20.8
C=C(C)CNC(=O)C(N)Oc1ccccc1 + C=CC=C (1,3-butadiene) ⇌ CC1(CNC(=O)C(N)Oc2ccccc2)CC=CCC1	Diels-Alder reaction with 1,3-butadiene	-166.2	-99.8	17.5
C=C(C)CNC(=O)C(N)Oc1ccccc1 + ClCl (chlorine) ⇌ C=C(C)CNC(=O)C(N)Oc1cccc(Cl)c1 + Cl (hydrogen chloride)	chlorination of the aromatic ring	-125.7	-120.7	21.1